Vibrations, calculated (isolated molecules, harmonic)

NC/C=C\Cc1ccccc1, C10H13N

Harmonic vibrations (cm^-1): 4, 36, 72, 104, 217, 235, 272, 310, 367, 410, 487, 490, 550, 610, 629, 712, 738, 761, 839, 859, 863, 902, 925, 949, 979, 988, 1001, 1005, 1019, 1049, 1064, 1089, 1106, 1159, 1174, 1198, 1225, 1230, 1286, 1320, 1333, 1358, 1363, 1390, 1438, 1488, 1489, 1510, 1532, 1633, 1652, 1665, 1703, 3052, 3059, 3100, 3116, 3133, 3157, 3162, 3169, 3185, 3195, 3207, 3488, 3571
Zero-point energy: 546.6 kJ/mol
Entropy at 298.15 K (vibrations below 60 cm^-1 counted as 60): 427.6 J/(mol K)
Rotational constants (GHz): 2.094, 0.643, 0.535

NC/C=C/Cl, C3H6ClN

Harmonic vibrations (cm^-1): 103, 173, 222, 298, 385, 475, 784, 825, 861, 916, 962, 1069, 1100, 1174, 1276, 1314, 1376, 1391, 1495, 1666, 1674, 3050, 3095, 3166, 3206, 3502, 3588
Zero-point energy: 234.1 kJ/mol
Entropy at 298.15 K (vibrations below 60 cm^-1 counted as 60): 326.6 J/(mol K)
Rotational constants (GHz): 18.828, 1.412, 1.385

NC/C=C\Cl, C3H6ClN

Harmonic vibrations (cm^-1): 46, 203, 243, 308, 482, 593, 726, 763, 857, 922, 956, 1056, 1114, 1176, 1231, 1325, 1354, 1429, 1514, 1659, 1684, 3032, 3072, 3175, 3229, 3505, 3593
Zero-point energy: 234.8 kJ/mol
Entropy at 298.15 K (vibrations below 60 cm^-1 counted as 60): 327.4 J/(mol K)
Rotational constants (GHz): 10.070, 1.905, 1.710

NC/C=C\[N+](=O)[O-], C3H6N2O2

Harmonic vibrations (cm^-1): 34, 109, 182, 225, 342, 375, 399, 634, 638, 784, 821, 855, 901, 948, 1000, 1060, 1104, 1179, 1232, 1325, 1360, 1400, 1421, 1480, 1582, 1668, 1702, 3036, 3084, 3172, 3259, 3510, 3597
Zero-point energy: 265.7 kJ/mol
Entropy at 298.15 K (vibrations below 60 cm^-1 counted as 60): 353.9 J/(mol K)
Rotational constants (GHz): 8.141, 1.398, 1.216